Conformers, computed (gas phase, atoms numbered as in the SMILES, hydrogens last, ±0.004 eV)

COC(=O)C1(C=O)CCCCCC1:

| conformer | shape | relative energy (eV) |
| --- | --- | --- |
| 1 | C1-O2-C3-O4 1°; O2-C3-C5-C6 -53°; C3-C5-C6-O7 -133° | 0.000 |
| 2 | C1-O2-C3-O4 1°; O2-C3-C5-C6 -174°; C3-C5-C6-O7 -138° | 0.012 |
| 3 | C1-O2-C3-O4 -1°; O2-C3-C5-C6 89°; C3-C5-C6-O7 -129° | 0.031 |
| 4 | C1-O2-C3-O4 0°; O2-C3-C5-C6 -22°; C3-C5-C6-O7 -108° | 0.052 |

COC(=O)[C@]1(CCCC2CCCCC2)C[C@]23CCCC[C@@H]2[C@@H]3N1:

| conformer | shape | relative energy (eV) |
| --- | --- | --- |
| 1 | C1-O2-C3-O4 0°; O2-C3-C5-C6 74°; C3-C5-C6-C7 60°; C5-C6-C7-C8 178°; C6-C7-C8-C9 -58°; C8 on C9 equatorial; C15 on C16 axial; C22 on C16 equatorial; C22 on C21 equatorial | 0.000 |
| 2 | C1-O2-C3-O4 -1°; O2-C3-C5-C6 128°; C3-C5-C6-C7 -73°; C5-C6-C7-C8 65°; C6-C7-C8-C9 62°; C8 on C9 equatorial; C15 on C16 axial; C22 on C16 equatorial; C22 on C21 equatorial | 0.024 |
| 3 | C1-O2-C3-O4 0°; O2-C3-C5-C6 -151°; C3-C5-C6-C7 66°; C5-C6-C7-C8 178°; C6-C7-C8-C9 58° | 0.059 |
| 4 | C1-O2-C3-O4 2°; O2-C3-C5-C6 -57°; C3-C5-C6-C7 173°; C5-C6-C7-C8 75°; C6-C7-C8-C9 52°; C8 on C9 equatorial; C15 on C16 axial; C22 on C16 equatorial; C22 on C21 equatorial | 0.064 |

COC(=O)[C@]1(CCN)CCNC1:

| conformer | shape | relative energy (eV) |
| --- | --- | --- |
| 1 | C1-O2-C3-O4 3°; O2-C3-C5-C6 149°; C3-C5-C6-C7 -74°; C5-C6-C7-N8 52°; C6-C7-N8-H20 60° | 0.000 |
| 2 | C1-O2-C3-O4 0°; O2-C3-C5-C6 -33°; C3-C5-C6-C7 -62°; C5-C6-C7-N8 -180°; C6-C7-N8-H20 59° | 0.011 |
| 3 | C1-O2-C3-O4 1°; O2-C3-C5-C6 -163°; C3-C5-C6-C7 67°; C5-C6-C7-N8 -179°; C6-C7-N8-H20 61° | 0.028 |
| 4 | C1-O2-C3-O4 0°; O2-C3-C5-C6 -59°; C3-C5-C6-C7 -67°; C5-C6-C7-N8 65°; C6-C7-N8-H20 49° | 0.040 |
| 5 | C1-O2-C3-O4 1°; O2-C3-C5-C6 -172°; C3-C5-C6-C7 64°; C5-C6-C7-N8 -178°; C6-C7-N8-H20 68° | 0.088 |

COC(=O)[C@]1(CCO)C[C@H](C=O)[C@H](OC(F)(F)F)[C@H](N)C1:

| conformer | shape | relative energy (eV) |
| --- | --- | --- |
| 1 | C1-O2-C3-O4 -2°; O2-C3-C5-C6 -151°; C3-C5-C6-C7 73°; C5-C6-C7-O8 -50°; C6-C7-O8-H29 -53°; C3 on C5 equatorial; C6 on C5 axial; C11 on C10 equatorial; O14 on C13 axial; N20 on C19 equatorial | 0.000 |
| 2 | C1-O2-C3-O4 0°; O2-C3-C5-C6 -58°; C3-C5-C6-C7 -59°; C5-C6-C7-O8 174°; C6-C7-O8-H29 176°; C3 on C5 equatorial; C6 on C5 axial; C11 on C10 equatorial; O14 on C13 axial; N20 on C19 equatorial | 0.068 |
| 3 | C1-O2-C3-O4 -8°; O2-C3-C5-C6 107°; C3-C5-C6-C7 59°; C5-C6-C7-O8 -81°; C6-C7-O8-H29 73°; C3 on C5 axial; C6 on C5 equatorial; C11 on C10 axial; O14 on C13 equatorial; N20 on C19 axial; hydrogen bond O8-H···O4 1.93 Å | 0.086 |
| 4 | C1-O2-C3-O4 -6°; O2-C3-C5-C6 108°; C3-C5-C6-C7 -179°; C5-C6-C7-O8 -171°; C6-C7-O8-H29 -62°; C3 on C5 axial; C6 on C5 equatorial; C11 on C10 axial; O14 on C13 equatorial; N20 on C19 axial | 0.121 |
| 5 | C1-O2-C3-O4 1°; O2-C3-C5-C6 -60°; C3-C5-C6-C7 -66°; C5-C6-C7-O8 -80°; C6-C7-O8-H29 -83°; C3 on C5 equatorial; C6 on C5 axial; C11 on C10 equatorial; O14 on C13 axial; N20 on C19 equatorial | 0.142 |

COC(=O)[C@]1(CCO)C[C@H](C=O)[C@@H](OC(F)(F)F)[C@H](N)C1:

| conformer | shape | relative energy (eV) |
| --- | --- | --- |
| 1 | C1-O2-C3-O4 -2°; O2-C3-C5-C6 89°; C3-C5-C6-C7 56°; C5-C6-C7-O8 176°; C6-C7-O8-H29 178°; C3 on C5 axial; C6 on C5 equatorial; C11 on C10 axial; O14 on C13 axial; N20 on C19 axial | 0.000 |
| 2 | C1-O2-C3-O4 0°; O2-C3-C5-C6 54°; C3-C5-C6-C7 59°; C5-C6-C7-O8 -178°; C6-C7-O8-H29 63°; C3 on C5 equatorial; C6 on C5 axial; C11 on C10 equatorial; O14 on C13 equatorial; N20 on C19 equatorial | 0.069 |
| 3 | C1-O2-C3-O4 1°; O2-C3-C5-C6 -54°; C3-C5-C6-C7 -56°; C5-C6-C7-O8 180°; C6-C7-O8-H29 -62°; C3 on C5 equatorial; C6 on C5 axial; C11 on C10 equatorial; O14 on C13 equatorial; N20 on C19 equatorial | 0.122 |
| 4 | C1-O2-C3-O4 -1°; O2-C3-C5-C6 163°; C3-C5-C6-C7 -69°; C5-C6-C7-O8 173°; C6-C7-O8-H29 -66°; C3 on C5 equatorial; C6 on C5 axial; C11 on C10 equatorial; O14 on C13 equatorial; N20 on C19 equatorial | 0.138 |
| 5 | C1-O2-C3-O4 -1°; O2-C3-C5-C6 54°; C3-C5-C6-C7 62°; C5-C6-C7-O8 79°; C6-C7-O8-H29 178°; C3 on C5 equatorial; C6 on C5 axial; C11 on C10 equatorial; O14 on C13 equatorial; N20 on C19 equatorial | 0.161 |

COC(=O)[C@]1(CN)C[C@H](OC)CN1:

| conformer | shape | relative energy (eV) |
| --- | --- | --- |
| 1 | C1-O2-C3-O4 3°; O2-C3-C5-C6 59°; C3-C5-C6-N7 54°; C5-C6-N7-H19 179°; C8-C9-O10-C11 173°; hydrogen bond N13-H···O4 2.12 Å | 0.000 |
| 2 | C1-O2-C3-O4 -1°; O2-C3-C5-C6 57°; C3-C5-C6-N7 58°; C5-C6-N7-H19 -71°; C8-C9-O10-C11 79°; hydrogen bond N13-H···O4 2.16 Å | 0.014 |
| 3 | C1-O2-C3-O4 0°; O2-C3-C5-C6 68°; C3-C5-C6-N7 176°; C5-C6-N7-H19 -48°; C8-C9-O10-C11 176° | 0.071 |
| 4 | C1-O2-C3-O4 -1°; O2-C3-C5-C6 67°; C3-C5-C6-N7 66°; C5-C6-N7-H19 -63°; C8-C9-O10-C11 174° | 0.072 |
| 5 | C1-O2-C3-O4 3°; O2-C3-C5-C6 -99°; C3-C5-C6-N7 -68°; C5-C6-N7-H19 176°; C8-C9-O10-C11 72° | 0.085 |